Reaction energies, calculated (isolated molecules, 298.15 K, from a machine-learned potential, ±0.6 kcal/mol)

reaction: type, ΔH (kcal/mol)
- N#CC=CCCO + Br (hydrogen bromide) = N#CCC(Br)CCO: addition of hydrogen bromide to the C=C bond, -15.5
- N#CC=CCCO + C (methane) = CC=CC#N + CCO (ethanol): exchange of groups with methane, 2.4
- N#CC=CCCO + [H][H] (hydrogen) = N#CCCCCO: hydrogenation of the C=C bond, -28.0
- N#CC=CCCO + Cl (hydrogen chloride) = N#CCC(Cl)CCO: addition of hydrogen chloride to the C=C bond, -13.7
- N#CC=CCCO = C=CC=CC#N + O (water): loss of water, 5.2
- N#CC=CCCO + O (water) = N#CCC(O)CCO: addition of water to the C=C bond, -12.0
- N#CC=CCCO + O (water) = NC(=O)C=CCCO: addition of water to the C≡N bond, -18.3
- N#CC=CCCO + Br (hydrogen bromide) = N#CC(Br)CCCO: addition of hydrogen bromide to the C=C bond, -10.5
- N#CC=CCCc1ccccc1 + Cl (hydrogen chloride) = N#CC(Cl)CCCc1ccccc1: addition of hydrogen chloride to the C=C bond, -8.3
- N#CC=CCCc1ccccc1 + Br (hydrogen bromide) = N#CCC(Br)CCc1ccccc1: addition of hydrogen bromide to the C=C bond, -16.2
- N#CC=CCCc1ccccc1 + ClCl (chlorine) = N#CC=CC(Cl)Cc1ccccc1 + Cl (hydrogen chloride): chlorination of a saturated carbon, -29.3
- N#CC=CCCc1ccccc1 + [H][H] (hydrogen) = N#CCCCCc1ccccc1: hydrogenation of the C=C bond, -27.8
- N#CC=CCCc1ccccc1 + O (water) = N#CCC(O)CCc1ccccc1: addition of water to the C=C bond, -10.1
- N#CC=CCCc1ccccc1 + BrBr (bromine) = N#CC(Br)C(Br)CCc1ccccc1: addition of bromine to the C=C bond, -21.1
- N#CC=CCCc1ccccc1 + C (methane) = CC=CC#N + CCc1ccccc1 (ethylbenzene): exchange of groups with methane, 2.8
- N#CC=CCCc1ccccc1 + Cl (hydrogen chloride) = N#CCC(Cl)CCc1ccccc1: addition of hydrogen chloride to the C=C bond, -14.3
- N#CC=CCN + O (water) = N#CC(O)CCN: addition of water to the C=C bond, -9.5
- N#CC=CCN + Br (hydrogen bromide) = N#CC(Br)CCN: addition of hydrogen bromide to the C=C bond, -11.9
- N#CC=CCN + C (methane) = CC=CC#N + CN (methylamine): exchange of groups with methane, 3.7
- N#CC=CCN + C (methane) = C#N (hydrogen cyanide) + CC=CCN: exchange of groups with methane, 10.2
- N#CC=CCN + ClCl (chlorine) = N#CC=CC(N)Cl + Cl (hydrogen chloride): chlorination of a saturated carbon, -33.1
- N#CC=CCN + C=CC=C (1,3-butadiene) = N#CC1CC=CCC1CN: Diels-Alder reaction with 1,3-butadiene, -39.8
- N#CC=CCN + O (water) = NCC=CC(N)=O: addition of water to the C≡N bond, -17.4
- N#CC=CCN + Cl (hydrogen chloride) = N#CCC(Cl)CN: addition of hydrogen chloride to the C=C bond, -15.1
- N#CC=CCS + C (methane) = C=CC#N (acrylonitrile) + CCS: exchange of groups with methane, 5.9
- N#CC=CCS + Cl (hydrogen chloride) = N#CCC(Cl)CS: addition of hydrogen chloride to the C=C bond, -13.5
- N#CC=CCS + O (water) = NC(=O)C=CCS: addition of water to the C≡N bond, -17.3
- N#CC=CCS + Br (hydrogen bromide) = N#CCC(Br)CS: addition of hydrogen bromide to the C=C bond, -15.6
- N#CC=CCS + Br (hydrogen bromide) = N#CC(Br)CCS: addition of hydrogen bromide to the C=C bond, -11.1
- N#CC=CCS + O (water) = N#CC(O)CCS: addition of water to the C=C bond, -6.3
- N#CC=CCS + C=CC=C (1,3-butadiene) = N#CC1CC=CCC1CS: Diels-Alder reaction with 1,3-butadiene, -39.6
- N#CC=CCS + Cl (hydrogen chloride) = N#CC(Cl)CCS: addition of hydrogen chloride to the C=C bond, -8.6
- N#CC=CC[N+](=O)[O-] + Cl (hydrogen chloride) = N#CCC(Cl)C[N+](=O)[O-]: addition of hydrogen chloride to the C=C bond, -13.6
- N#CC=CC[N+](=O)[O-] + ClCl (chlorine) = N#CC=CC(Cl)[N+](=O)[O-] + Cl (hydrogen chloride): chlorination of a saturated carbon, -23.0
- N#CC=CC[N+](=O)[O-] + O (water) = NC(=O)C=CC[N+](=O)[O-]: addition of water to the C≡N bond, -19.4
- N#CC=CC[N+](=O)[O-] + BrBr (bromine) = N#CC(Br)C(Br)C[N+](=O)[O-]: addition of bromine to the C=C bond, -20.5
- N#CC=CC[N+](=O)[O-] + Br (hydrogen bromide) = N#CCC(Br)C[N+](=O)[O-]: addition of hydrogen bromide to the C=C bond, -15.6
- N#CC=CC[N+](=O)[O-] + O (water) = N#CC(O)CC[N+](=O)[O-]: addition of water to the C=C bond, -8.2
- N#CC=CC[N+](=O)[O-] + Cl (hydrogen chloride) = N#CC(Cl)CC[N+](=O)[O-]: addition of hydrogen chloride to the C=C bond, -10.4
- N#CC=CC[N+](=O)[O-] + C (methane) = CC=CC#N + C[N+](=O)[O-] (nitromethane): exchange of groups with methane, -0.6
- N#CC=CCc1ccc(C(F)(F)F)cc1 + Br (hydrogen bromide) = N#CC(Br)CCc1ccc(C(F)(F)F)cc1: addition of hydrogen bromide to the C=C bond, -11.5
- N#CC=CCc1ccc(C(F)(F)F)cc1 + C (methane) = C=CC#N (acrylonitrile) + CCc1ccc(C(F)(F)F)cc1: exchange of groups with methane, 5.8
- N#CC=CCc1ccc(C(F)(F)F)cc1 + C=CC=C (1,3-butadiene) = N#CC1CC=CCC1Cc1ccc(C(F)(F)F)cc1: Diels-Alder reaction with 1,3-butadiene, -40.5
- N#CC=CCc1ccc(C(F)(F)F)cc1 + Cl (hydrogen chloride) = N#CCC(Cl)Cc1ccc(C(F)(F)F)cc1: addition of hydrogen chloride to the C=C bond, -14.1
- N#CC=CCc1ccc(C(F)(F)F)cc1 + Cl (hydrogen chloride) = N#CC(Cl)CCc1ccc(C(F)(F)F)cc1: addition of hydrogen chloride to the C=C bond, -8.9
- N#CC=CCc1ccc(C(F)(F)F)cc1 + O[N+](=O)[O-] (nitric acid) = N#CC=CCc1ccc(C(F)(F)F)c([N+](=O)[O-])c1 + O (water): nitration of the aromatic ring with nitric acid, -21.8
- N#CC=CCc1ccc(C(F)(F)F)cc1 + ClCl (chlorine) = N#CC=CCc1ccc(C(F)(F)F)cc1Cl + Cl (hydrogen chloride): chlorination of the aromatic ring, -29.1
- N#CC=CCc1ccc(C(F)(F)F)cc1 + O[N+](=O)[O-] (nitric acid) = N#CC=CCc1ccc(C(F)(F)F)cc1[N+](=O)[O-] + O (water): nitration of the aromatic ring with nitric acid, -27.0
- N#CCC=CC(F)F + Cl (hydrogen chloride) = N#CCC(Cl)CC(F)F: addition of hydrogen chloride to the C=C bond, -16.5
- N#CCC=CC(F)F + Cl (hydrogen chloride) = N#CCCC(Cl)C(F)F: addition of hydrogen chloride to the C=C bond, -15.8
- N#CCC=CC(F)F + C=CC=C (1,3-butadiene) = N#CCC1CC=CCC1C(F)F: Diels-Alder reaction with 1,3-butadiene, -42.7
- N#CCC=CC(F)F + C (methane) = C#N (hydrogen cyanide) + CCC=CC(F)F: exchange of groups with methane, 7.3
- N#CCC=CC(F)F + [H][H] (hydrogen) = N#CCCCC(F)F: hydrogenation of the C=C bond, -32.2
- N#CCC=CC(F)F + ClCl (chlorine) = N#CC(Cl)C=CC(F)F + Cl (hydrogen chloride): chlorination of a saturated carbon, -22.2
- N#CCC=CC(F)F + Br (hydrogen bromide) = N#CCCC(Br)C(F)F: addition of hydrogen bromide to the C=C bond, -17.7
- N#CCC=CC(F)F + O (water) = NC(=O)CC=CC(F)F: addition of water to the C≡N bond, -18.4
- N#CCC=CCC#N + C=CC=C (1,3-butadiene) = N#CCC1CC=CCC1CC#N: Diels-Alder reaction with 1,3-butadiene, -42.1
- N#CCC=CCC#N + C (methane) = C#N (hydrogen cyanide) + CCC=CCC#N: exchange of groups with methane, 8.9
- N#CCC=CCC#N + BrBr (bromine) = N#CCC(Br)C(Br)CC#N: addition of bromine to the C=C bond, -25.7
- N#CCC=CCC#N + C (methane) = CC#N (acetonitrile) + CC=CCC#N: exchange of groups with methane, 0.6
- N#CCC=CCC#N + O (water) = N#CCC=CCC(N)=O: addition of water to the C≡N bond, -17.5
- N#CCC=CCC#N + [H][H] (hydrogen) = N#CCCCCC#N: hydrogenation of the C=C bond, -29.9
- N#CCC=CCC#N + Cl (hydrogen chloride) = N#CCCC(Cl)CC#N: addition of hydrogen chloride to the C=C bond, -14.8
- N#CCC=CCC#N + O (water) = N#CCCC(O)CC#N: addition of water to the C=C bond, -12.2
- N#CCC=CCC(N)=O + [H][H] (hydrogen) = N#CCCCCC(N)=O: hydrogenation of the C=C bond, -30.9
- N#CCC=CCC(N)=O + ClCl (chlorine) = N#CCC=CC(Cl)C(N)=O + Cl (hydrogen chloride): chlorination of a saturated carbon, -27.4
- N#CCC=CCC(N)=O + BrBr (bromine) = N#CCC(Br)C(Br)CC(N)=O: addition of bromine to the C=C bond, -28.3
- N#CCC=CCC(N)=O + Br (hydrogen bromide) = N#CCC(Br)CCC(N)=O: addition of hydrogen bromide to the C=C bond, -18.3
- N#CCC=CCC(N)=O + ClCl (chlorine) = N#CC(Cl)C=CCC(N)=O + Cl (hydrogen chloride): chlorination of a saturated carbon, -22.5
- N#CCC=CCC(N)=O + O (water) = N#CCC(O)CCC(N)=O: addition of water to the C=C bond, -13.9
- N#CCC=CCC(N)=O + Cl (hydrogen chloride) = N#CCCC(Cl)CC(N)=O: addition of hydrogen chloride to the C=C bond, -16.7
- N#CCC=CCC(N)=O + Cl (hydrogen chloride) = N#CCC(Cl)CCC(N)=O: addition of hydrogen chloride to the C=C bond, -16.5
- N#CCC=CCC1CC1 + C=CC=C (1,3-butadiene) = N#CCC1CC=CCC1CC1CC1: Diels-Alder reaction with 1,3-butadiene, -40.3
- N#CCC=CCC1CC1 + BrBr (bromine) = N#CCC(Br)C(Br)CC1CC1: addition of bromine to the C=C bond, -27.6
- N#CCC=CCC1CC1 + O (water) = N#CCC(O)CCC1CC1: addition of water to the C=C bond, -10.8
- N#CCC=CCC1CC1 + [H][H] (hydrogen) = CCCCC=CCC#N: opening of the three-membered ring with hydrogen, -35.5
- N#CCC=CCC1CC1 + O (water) = N#CCCC(O)CC1CC1: addition of water to the C=C bond, -12.8
- N#CCC=CCC1CC1 + O (water) = NC(=O)CC=CCC1CC1: addition of water to the C≡N bond, -17.8
- N#CCC=CCC1CC1 + C (methane) = C#N (hydrogen cyanide) + CCC=CCC1CC1: exchange of groups with methane, 9.7
- N#CCC=CCC1CC1 + [H][H] (hydrogen) = CC(C)CC=CCC#N: opening of the three-membered ring with hydrogen, -38.1
- N#CCC=CCCO + C=CC=C (1,3-butadiene) = N#CCC1CC=CCC1CCO: Diels-Alder reaction with 1,3-butadiene, -38.4
- N#CCC=CCCO = N#CCC=CCC=O + [H][H] (hydrogen): loss of hydrogen from the alcohol, 18.7
- N#CCC=CCCO + ClCl (chlorine) = N#CCC=CCC(O)Cl + Cl (hydrogen chloride): chlorination of a saturated carbon, -33.5
- N#CCC=CCCO + O (water) = N#CCCC(O)CCO: addition of water to the C=C bond, -13.5
- N#CCC=CCCO + ClCl (chlorine) = N#CCC=CC(Cl)CO + Cl (hydrogen chloride): chlorination of a saturated carbon, -30.0
- N#CCC=CCCO + Br (hydrogen bromide) = N#CCCC(Br)CCO: addition of hydrogen bromide to the C=C bond, -18.1
- N#CCC=CCCO + C (methane) = C=CCC#N + CCCO (1-propanol): exchange of groups with methane, 5.9
- N#CCC=CCCO + [H][H] (hydrogen) = N#CCCCCCO: hydrogenation of the C=C bond, -28.4
- N#CCC=CCF + C=CC=C (1,3-butadiene) = N#CCC1CC=CCC1CF: Diels-Alder reaction with 1,3-butadiene, -41.7
- N#CCC=CCF + ClCl (chlorine) = N#CC(Cl)C=CCF + Cl (hydrogen chloride): chlorination of a saturated carbon, -22.9
- N#CCC=CCF + Cl (hydrogen chloride) = N#CCCC(Cl)CF: addition of hydrogen chloride to the C=C bond, -15.5
- N#CCC=CCF + O (water) = N#CCC(O)CCF: addition of water to the C=C bond, -13.0
- N#CCC=CCF + C (methane) = C=CCF + CCC#N: exchange of groups with methane, 4.2
- N#CCC=CCF + O (water) = NC(=O)CC=CCF: addition of water to the C≡N bond, -17.5
- N#CCC=CCF + O (water) = N#CCCC(O)CF: addition of water to the C=C bond, -12.9
- N#CCC=CCF + [H][H] (hydrogen) = N#CCCCCF: hydrogenation of the C=C bond, -30.5